Conformers (computed, isolated molecules, atoms numbered as in the SMILES, hydrogens last, from a machine-learned potential, ±0.4 kJ/mol):

CS[C@H](O)Cc1ccc(F)cc1:

conformer: shape | energy above the lowest (kJ/mol)
1: C1-S2-C3-O4 -63°; S2-C3-O4-H17 -59°; S2-C3-C5-C6 65°; C3-C5-C6-C7 -92° | 0.0
2: C1-S2-C3-O4 -64°; S2-C3-O4-H17 -51°; S2-C3-C5-C6 -70°; C3-C5-C6-C7 -77° | 3.8
3: C1-S2-C3-O4 62°; S2-C3-O4-H17 49°; S2-C3-C5-C6 -65°; C3-C5-C6-C7 -78° | 4.4
4: C1-S2-C3-O4 65°; S2-C3-O4-H17 52°; S2-C3-C5-C6 -167°; C3-C5-C6-C7 -80° | 4.4
5: C1-S2-C3-O4 -61°; S2-C3-O4-H17 -50°; S2-C3-C5-C6 -171°; C3-C5-C6-C7 -83° | 5.2

COC(C)(Cc1ccc(C#N)cc1)OC:

1: C1-O2-C3-C4 -179°; O2-C3-C5-C6 -168°; C3-C5-C6-C7 -74°; O2-C3-O14-C15 63° | 0.0
2: C1-O2-C3-C4 -57°; O2-C3-C5-C6 173°; C3-C5-C6-C7 -116°; O2-C3-O14-C15 53° | 3.1
3: C1-O2-C3-C4 57°; O2-C3-C5-C6 55°; C3-C5-C6-C7 115°; O2-C3-O14-C15 -52° | 9.7
4: C1-O2-C3-C4 45°; O2-C3-C5-C6 179°; C3-C5-C6-C7 -103°; O2-C3-O14-C15 -66° | 13.5
5: C1-O2-C3-C4 -60°; O2-C3-C5-C6 -61°; C3-C5-C6-C7 -96°; O2-C3-O14-C15 -170° | 15.5